Bond dissociation enthalpies (computed, gas phase, 298.15 K, some bonds left out, machine-learned potential, ±0.02 eV)

Brc1nc(Cc2ccccc2)cs1

| bond | radicals formed | bond dissociation enthalpy (eV) |
| --- | --- | --- |
| C-H | Brc1nc(Cc2ccccc2)[c]s1 + [H] (hydrogen atom) | 5.157 |
| C-H | Brc1nc(Cc2cc[c]cc2)cs1 + [H] (hydrogen atom) | 4.900 |
| C-H | Brc1nc(Cc2[c]cccc2)cs1 + [H] (hydrogen atom) | 4.894 |
| C-H | Brc1nc(Cc2c[c]ccc2)cs1 + [H] (hydrogen atom) | 4.887 |
| C-C | Brc1n[c]cs1 + [CH2]c1ccccc1 (benzyl radical) | 4.140 |
| C-C | [CH2]c1csc(Br)n1 + [c]1ccccc1 (phenyl radical) | 3.989 |
| C-H | Brc1nc([CH]c2ccccc2)cs1 + [H] (hydrogen atom) | 3.554 |
| C-Br | [Br] (bromine atom) + [c]1nc(Cc2ccccc2)cs1 | 3.400 |

FC(F)(F)OC1CCC1c1cccs1

| bond | radicals formed | bond dissociation enthalpy (eV) |
| --- | --- | --- |
| C-F | [F] (fluorine atom) + F[C](F)OC1CCC1c1cccs1 | 5.550 |
| C-H | FC(F)(F)OC1CCC1c1cc[c]s1 + [H] (hydrogen atom) | 5.105 |
| C-H | FC(F)(F)OC1CCC1c1[c]ccs1 + [H] (hydrogen atom) | 5.012 |
| C-H | FC(F)(F)OC1CCC1c1c[c]cs1 + [H] (hydrogen atom) | 5.008 |
| C-C | FC(F)(F)OC1[CH]CC1 + [c]1cccs1 | 4.795 |
| C-O | [O]C(F)(F)F + [CH]1CCC1c1cccs1 | 4.451 |
| C-H | FC(F)(F)OC1[CH]CC1c1cccs1 + [H] (hydrogen atom) | 4.416 |
| C-H | FC(F)(F)OC1C[CH]C1c1cccs1 + [H] (hydrogen atom) | 4.379 |
| C-H | FC(F)(F)O[C]1CCC1c1cccs1 + [H] (hydrogen atom) | 4.341 |
| C-H | FC(F)(F)OC1CC[C]1c1cccs1 + [H] (hydrogen atom) | 3.731 |

CC(=O)OC(C)(C)CC(N)=O

| bond | radicals formed | bond dissociation enthalpy (eV) |
| --- | --- | --- |
| N-H | CC(=O)OC(C)(C)CC([NH])=O + [H] (hydrogen atom) | 4.961 |
| C-H | [CH2]C(C)(CC(N)=O)OC(C)=O + [H] (hydrogen atom) | 4.465 |
| C-N | CC(=O)OC(C)(C)C[C]=O + [NH2] (amino radical) | 4.367 |
| C-O | C[C]=O (acetyl radical) + CC(C)([O])CC(N)=O | 4.295 |
| C-H | [CH2]C(=O)OC(C)(C)CC(N)=O + [H] (hydrogen atom) | 4.274 |
| C-H | CC(=O)OC(C)(C)[CH]C(N)=O + [H] (hydrogen atom) | 4.223 |
| C-C | [CH3] (methyl radical) + CC(C)(CC(N)=O)O[C]=O | 4.033 |
| C-O | CC([O])=O + C[C](C)CC(N)=O | 3.900 |
| C-C | [CH2]C(C)(C)OC(C)=O + N[C]=O | 3.875 |
| C-C | C[C](CC(N)=O)OC(C)=O + [CH3] (methyl radical) | 3.802 |
| C-C | C[C](C)OC(C)=O + [CH2]C(N)=O | 3.760 |

O=C(O)CCOC(=O)OC[SiH3]

| bond | radicals formed | bond dissociation enthalpy (eV) |
| --- | --- | --- |
| O-H | [O]C(=O)CCOC(=O)OC[SiH3] + [H] (hydrogen atom) | 4.785 |
| C-O | O=[C]CCOC(=O)OC[SiH3] + [OH] (hydroxyl radical) | 4.762 |
| C-O | [O]CCC(=O)O + O=[C]OC[SiH3] | 4.437 |
| C-H | O=C(O)C[CH]OC(=O)OC[SiH3] + [H] (hydrogen atom) | 4.345 |
| C-H | O=C(O)[CH]COC(=O)OC[SiH3] + [H] (hydrogen atom) | 4.170 |
| C-O | O=[C]OCCC(=O)O + [O]C[SiH3] | 4.131 |
| C-H | O=C(O)CCOC(=O)O[CH][SiH3] + [H] (hydrogen atom) | 4.067 |
| C-C | O=[C]O + [CH2]COC(=O)OC[SiH3] | 4.050 |
| Si-H | O=C(O)CCOC(=O)OC[SiH2] + [H] (hydrogen atom) | 4.031 |
| C-O | [CH2]CC(=O)O + [O]C(=O)OC[SiH3] | 3.873 |
| C-C | [CH2]C(=O)O + [CH2]OC(=O)OC[SiH3] | 3.735 |
| C-O | [O]C(=O)OCCC(=O)O + [CH2][SiH3] | 3.597 |
| C-Si | [CH2]OC(=O)OCCC(=O)O + [SiH3] | 3.553 |

COc1ncc(N)cn1

| bond | radicals formed | bond dissociation enthalpy (eV) |
| --- | --- | --- |
| C-O | C[O] (methoxy radical) + Nc1cn[c]nc1 | 4.606 |
| C-H | COc1n[c]c(N)cn1 + [H] (hydrogen atom) | 4.584 |
| C-N | COc1nc[c]cn1 + [NH2] (amino radical) | 4.524 |
| C-H | [CH2]Oc1ncc(N)cn1 + [H] (hydrogen atom) | 4.263 |
| N-H | COc1ncc([NH])cn1 + [H] (hydrogen atom) | 3.869 |
| C-O | [CH3] (methyl radical) + Nc1cnc([O])nc1 | 2.994 |

C#CCC=NCC(=C)C

| bond | radicals formed | bond dissociation enthalpy (eV) |
| --- | --- | --- |
| C-H | [C]#CCC=NCC(=C)C + [H] (hydrogen atom) | 5.785 |
| C-C | [C]#C + [CH2]C=NCC(=C)C | 4.901 |
| C-H | [CH]=C(C)CN=CCC#C + [H] (hydrogen atom) | 4.862 |
| C-C | C#CCC=NC[C]=C + [CH3] (methyl radical) | 4.367 |
| C-H | C#CC[C]=NCC(=C)C + [H] (hydrogen atom) | 4.277 |
| C-H | C#CCC=NCC([CH2])=C + [H] (hydrogen atom) | 3.872 |
| C-C | C#CCC=N[CH2] + C=[C]C | 3.775 |
| C-H | C#C[CH]C=NCC(=C)C + [H] (hydrogen atom) | 3.501 |
| C-C | C#C[CH2] + [CH]=NCC(=C)C | 3.399 |
| C-H | C#CCC=N[CH]C(=C)C + [H] (hydrogen atom) | 3.343 |
| C-N | C#CCC=[N] + [CH2]C(=C)C | 2.720 |

NNC1COCC2CCNC21

| bond | radicals formed | bond dissociation enthalpy (eV) |
| --- | --- | --- |
| C-H | NNC1COC[C]2CCNC21 + [H] (hydrogen atom) | 4.210 |
| C-H | NNC1COCC2[CH]CNC21 + [H] (hydrogen atom) | 4.185 |
| C-H | NNC1[CH]OCC2CCNC21 + [H] (hydrogen atom) | 4.178 |
| C-H | NNC1CO[CH]C2CCNC21 + [H] (hydrogen atom) | 4.139 |
| N-H | NNC1COCC2CC[N]C21 + [H] (hydrogen atom) | 3.981 |
| C-H | NN[C]1COCC2CCNC12 + [H] (hydrogen atom) | 3.952 |
| C-H | NNC1COCC2C[CH]NC21 + [H] (hydrogen atom) | 3.898 |
| C-H | NNC1COCC2CCN[C]21 + [H] (hydrogen atom) | 3.884 |
| N-H | [NH]NC1COCC2CCNC21 + [H] (hydrogen atom) | 3.513 |
| N-H | N[N]C1COCC2CCNC21 + [H] (hydrogen atom) | 3.435 |
| C-N | [NH]N + [CH]1COCC2CCNC12 | 2.935 |
| N-N | [NH2] (amino radical) + [NH]C1COCC2CCNC12 | 2.750 |

N#CCOC(=O)CCN

| bond | radicals formed | bond dissociation enthalpy (eV) |
| --- | --- | --- |
| C-C | [C]#N + [CH2]OC(=O)CCN | 4.962 |
| N-H | N#CCOC(=O)CC[NH] + [H] (hydrogen atom) | 4.389 |
| C-O | N#CC[O] + NCC[C]=O | 4.380 |
| C-C | N#CCO[C]=O + [CH2]CN | 4.235 |
| C-H | N#CCOC(=O)[CH]CN + [H] (hydrogen atom) | 4.134 |
| C-H | N#CCOC(=O)C[CH]N + [H] (hydrogen atom) | 4.008 |
| C-H | N#C[CH]OC(=O)CCN + [H] (hydrogen atom) | 3.927 |
| C-N | [CH2]CC(=O)OCC#N + [NH2] (amino radical) | 3.782 |
| C-C | [CH2]C(=O)OCC#N + [CH2]N | 3.486 |
| C-O | [CH2]C#N + NCCC([O])=O | 3.353 |